Computed conformers (gas phase, atoms numbered as in the SMILES, hydrogens last, machine-learned potential, ±0.4 kJ/mol)

c1nnc2c(OC3CC3)[nH]cc2n1

conformer: shape | energy above the lowest (kJ/mol)
- 1: C4-C5-O6-C7 -8°; C5-O6-C7-C8 -151° | 0.00
- 2: C4-C5-O6-C7 171°; C5-O6-C7-C8 82° | 13.36

CC(=O)C[C@@H](N)c1ccncc1

- 1: C1-C2-C4-C5 -173°; C2-C4-C5-N6 64°; C4-C5-N6-H19 174°; C4-C5-C7-C8 93° | 0.00
- 2: C1-C2-C4-C5 177°; C2-C4-C5-N6 66°; C4-C5-N6-H19 -66°; C4-C5-C7-C8 -89°; hydrogen bond N6-H···O3 2.26 Å | 0.21
- 3: C1-C2-C4-C5 133°; C2-C4-C5-N6 176°; C4-C5-N6-H19 -62°; C4-C5-C7-C8 97° | 6.80
- 4: C1-C2-C4-C5 -163°; C2-C4-C5-N6 -64°; C4-C5-N6-H19 -178°; C4-C5-C7-C8 82°; hydrogen bond N6-H···O3 2.19 Å | 7.20
- 5: C1-C2-C4-C5 162°; C2-C4-C5-N6 166°; C4-C5-N6-H19 -180°; C4-C5-C7-C8 110° | 9.51

C#CC[C@@H]1C[C@@H]1c1ccc(C#N)cc1

- 1: C2-C3-C4-C5 159°; C5-C6-C7-C8 33° | 0.00
- 2: C2-C3-C4-C5 -85°; C5-C6-C7-C8 -154° | 2.51
- 3: C2-C3-C4-C5 21°; C5-C6-C7-C8 39° | 5.58

O=C(C1CCC1)[C@@H]1CCNCCC[C@@H]1Oc1ccncn1

- 1: O1-C2-C3-C4 49°; O1-C2-C7-C8 39°; C13-C14-O15-C16 155°; C14-O15-C16-C17 -178° | 0.00
- 2: O1-C2-C3-C4 -15°; O1-C2-C7-C8 106°; C13-C14-O15-C16 80°; C14-O15-C16-C17 175° | 9.29
- 3: O1-C2-C3-C4 -16°; O1-C2-C7-C8 -4°; C13-C14-O15-C16 85°; C14-O15-C16-C17 -177° | 10.32
- 4: O1-C2-C3-C4 -11°; O1-C2-C7-C8 104°; C13-C14-O15-C16 82°; C14-O15-C16-C17 175° | 10.50
- 5: O1-C2-C3-C4 27°; O1-C2-C7-C8 17°; C13-C14-O15-C16 121°; C14-O15-C16-C17 170° | 14.38

N#CN1CCC([N+](=O)[O-])CC1

- 1: C5-C6-N7-O8 -61° | 0.00
- 2: C5-C6-N7-O8 -118° | 3.74
- 3: C5-C6-N7-O8 29° | 20.50

O=Cn1nnnc1CCO

- 1: O1-C2-N3-N4 180°; N6-C7-C8-C9 4°; C7-C8-C9-O10 -63°; C8-C9-O10-H16 70°; hydrogen bond O10-H···N6 2.21 Å | 0.00
- 2: O1-C2-N3-N4 -178°; N6-C7-C8-C9 -93°; C7-C8-C9-O10 -56°; C8-C9-O10-H16 -58°; hydrogen bond O10-H···O1 2.28 Å | 4.57
- 3: O1-C2-N3-N4 172°; N6-C7-C8-C9 82°; C7-C8-C9-O10 58°; C8-C9-O10-H16 -174° | 9.77
- 4: O1-C2-N3-N4 -180°; N6-C7-C8-C9 0°; C7-C8-C9-O10 -180°; C8-C9-O10-H16 -179° | 11.02
- 5: O1-C2-N3-N4 -180°; N6-C7-C8-C9 101°; C7-C8-C9-O10 177°; C8-C9-O10-H16 -74° | 11.68

16
O=Cn1nnnc1CCO conformer 1, 0.00 kJ/mol
O -2.801 0.525 0.406
C -2.162 0.528 1.417
N -0.778 0.270 1.440
N -0.105 0.289 2.625
N 1.112 0.028 2.353
N 1.284 -0.169 1.005
C 0.108 -0.020 0.449
C -0.197 -0.135 -1.001
C 1.033 -0.562 -1.792
O 2.076 0.383 -1.717
H -2.544 0.723 2.423
H -0.561 0.828 -1.361
H -1.011 -0.848 -1.138
H 1.368 -1.545 -1.450
H 0.760 -0.644 -2.841
H 2.419 0.348 -0.818

16
O=Cn1nnnc1CCO conformer 2, 4.57 kJ/mol
O 0.516 2.240 -0.277
C 0.359 1.911 0.865
N -0.222 0.694 1.250
N -0.383 0.436 2.580
N -0.951 -0.701 2.661
N -1.189 -1.228 1.414
C -0.734 -0.359 0.552
C -0.733 -0.520 -0.924
C 0.588 -1.109 -1.418
O 1.708 -0.346 -1.021
H 0.633 2.505 1.741
H -1.545 -1.200 -1.178
H -0.917 0.440 -1.402
H 0.730 -2.098 -0.987
H 0.540 -1.214 -2.505
H 1.599 0.548 -1.353

16
O=Cn1nnnc1CCO conformer 3, 9.77 kJ/mol
O -1.584 -1.928 0.235
C -1.095 -1.782 -0.845
N 0.086 -1.041 -1.072
N 0.652 -1.076 -2.309
N 1.712 -0.368 -2.242
N 1.878 0.153 -0.984
C 0.867 -0.271 -0.272
C 0.580 0.115 1.134
C -0.147 1.450 1.169
O -1.339 1.298 0.415
H -1.470 -2.201 -1.783
H 1.529 0.211 1.658
H -0.027 -0.646 1.616
H -0.368 1.710 2.206
H 0.491 2.224 0.737
H -1.766 2.152 0.337

16
O=Cn1nnnc1CCO conformer 4, 11.02 kJ/mol
O -0.650 1.382 2.390
C 0.230 0.602 2.609
N 0.770 -0.236 1.616
N 1.770 -1.104 1.935
N 2.061 -1.728 0.863
N 1.280 -1.304 -0.186
C 0.486 -0.382 0.292
C -0.543 0.377 -0.460
C -0.584 -0.034 -1.917
O -1.593 0.763 -2.515
H 0.721 0.436 3.573
H -0.339 1.445 -0.379
H -1.519 0.222 -0.000
H 0.388 0.137 -2.382
H -0.813 -1.098 -2.000
H -1.663 0.521 -3.439